Calculated forces (±0.009 eV/Å), one bond to hydrogen stretched or pressed. Atoms in the order of the SMILES, hydrogens last

molecule,bond,relaxed length (Å),length (Å),"force on H, away from its neighbour (eV/Å)",energy above the relaxed shape (eV)
Fc1ccc([C@@H](Br)C[C@@H]2CO2)cc1,C4–H15,1.082,1.190,-2.772,0.165
CC[C@@H](O)C(=O)Cc1ccc(C(F)(F)F)cc1,C7–H25,1.089,0.958,6.406,0.368